**Conformers, calculated (isolated molecules, atoms numbered as in the SMILES, hydrogens last, ±0.004 eV)**

**CCc1cccc(C(=O)NCBr)c1**

conformer: shape | energy above the lowest (eV)
- 1: C1-C2-C3-C4 94°; C6-C7-C8-O9 -154°; C7-C8-N10-C11 -170°; C8-N10-C11-Br12 92° | 0.000
- 2: C1-C2-C3-C4 86°; C6-C7-C8-O9 -155°; C7-C8-N10-C11 -172°; C8-N10-C11-Br12 92° | 0.000
- 3: C1-C2-C3-C4 86°; C6-C7-C8-O9 153°; C7-C8-N10-C11 171°; C8-N10-C11-Br12 -92° | 0.000
- 4: C1-C2-C3-C4 82°; C6-C7-C8-O9 -25°; C7-C8-N10-C11 171°; C8-N10-C11-Br12 -91° | 0.005
- 5: C1-C2-C3-C4 -94°; C6-C7-C8-O9 25°; C7-C8-N10-C11 -170°; C8-N10-C11-Br12 90° | 0.005

**FC(F)(F)CP**

- 1: F1-C2-C5-P6 180°; C2-C5-P6-H9 -47° | 0.000
- 2: F1-C2-C5-P6 -62°; C2-C5-P6-H9 -83° | 0.051

10
FC(F)(F)CP conformer 1, 0.000 eV
F 2.1576 -0.5920 0.0992
C 1.0341 0.1386 0.0405
F 1.1306 0.9128 -1.0460
F 1.0400 0.9462 1.1069
C -0.1800 -0.7468 0.0031
P -1.8312 0.0913 -0.0730
H -0.0853 -1.3983 -0.8642
H -0.1544 -1.3771 0.8908
H -1.5940 1.0303 0.9516
H -1.5174 0.9948 -1.1089

10
FC(F)(F)CP conformer 2, 0.051 eV
F -0.6798 -1.1608 1.5794
C -0.5498 0.0769 1.0918
F -1.6492 0.7561 1.4421
F 0.4830 0.6468 1.7285
C -0.3560 0.0826 -0.3978
P 1.1935 -0.8174 -0.9097
H -0.3651 1.1171 -0.7300
H -1.2111 -0.4306 -0.8349
H 2.0873 0.2512 -0.6876
H 1.0473 -0.5219 -2.2819

**CS(=O)(=O)[C@@H]1CCN(S)C(=O)C1**

- 1: C1-S2-C5-C6 -178°; C7-N8-S9-H21 165° | 0.000
- 2: C1-S2-C5-C6 -67°; C7-N8-S9-H21 164° | 0.043
- 3: C1-S2-C5-C6 61°; C7-N8-S9-H21 163° | 0.050
- 4: C1-S2-C5-C6 -178°; C7-N8-S9-H21 172° | 0.089
- 5: C1-S2-C5-C6 -70°; C7-N8-S9-H21 149° | 0.119

**CC(=O)[C@@H]1CC[C@@H](CC#N)C1=O**

- 1: C1-C2-C4-C5 -166°; C6-C7-C8-C9 54° | 0.000
- 2: C1-C2-C4-C5 -164°; C6-C7-C8-C9 -64° | 0.008
- 3: C1-C2-C4-C5 -167°; C6-C7-C8-C9 53° | 0.040

**CC(=O)[C@@H]1CC[C@H](CC#N)C1=O**

- 1: C1-C2-C4-C5 -167°; C6-C7-C8-C9 65° | 0.000
- 2: C1-C2-C4-C5 172°; C6-C7-C8-C9 -60° | 0.033
- 3: C1-C2-C4-C5 -157°; C6-C7-C8-C9 63° | 0.059
- 4: C1-C2-C4-C5 -167°; C6-C7-C8-C9 167° | 0.084

**Cc1cnnc(NCc2ccccc2)n1**

- 1: N5-C6-N7-C8 14°; C6-N7-C8-C9 80°; N7-C8-C9-C10 -89° | 0.000
- 2: N5-C6-N7-C8 15°; C6-N7-C8-C9 79°; N7-C8-C9-C10 90° | 0.000
- 3: N5-C6-N7-C8 16°; C6-N7-C8-C9 75°; N7-C8-C9-C10 -95° | 0.001
- 4: N5-C6-N7-C8 8°; C6-N7-C8-C9 178°; N7-C8-C9-C10 -89° | 0.023
- 5: N5-C6-N7-C8 -165°; C6-N7-C8-C9 83°; N7-C8-C9-C10 91° | 0.025